Proton affinities, computed (gas phase, 298.15 K, ±2 kJ/mol):

N#CCCc1cccc(Br)c1

| ion formed | atom | proton affinity (kJ/mol) |
| --- | --- | --- |
| [NH+]#CCCc1cccc(Br)c1 | N | 801.4 |

N#CCCc1cccc(C(F)(F)F)c1

| ion formed | atom | proton affinity (kJ/mol) |
| --- | --- | --- |
| [NH+]#CCCc1cccc(C(F)(F)F)c1 | N | 796.9 |

N#CCCc1cccc(CO)c1

| ion formed | atom | proton affinity (kJ/mol) |
| --- | --- | --- |
| N#CCCc1cccc(C[OH2+])c1 | O | 867.9 |
| [NH+]#CCCc1cccc(CO)c1 | N | 818.4 |

N#CCCc1cccc(Cc2ccccc2)c1

| ion formed | atom | proton affinity (kJ/mol) |
| --- | --- | --- |
| [NH+]#CCCc1cccc(Cc2ccccc2)c1 | N | 864.5 |

N#CCCc1cccc(N)c1

| ion formed | atom | proton affinity (kJ/mol) |
| --- | --- | --- |
| N#CCCc1cccc([NH3+])c1 | N | 887.2 |
| [NH+]#CCCc1cccc(N)c1 | N | 817.9 |

N#CCCc1cccc(O)c1

| ion formed | atom | proton affinity (kJ/mol) |
| --- | --- | --- |
| [NH+]#CCCc1cccc(O)c1 | N | 811.8 |
| N#CCCc1cccc([OH2+])c1 | O | 753.2 |